**Geometry and vibrations, computed (isolated molecules, Å, at the energy minimum)**

**O=C(OCF)OCCCO, C5H9FO4**

Frequencies (harmonic, cm-1): 57, 58, 89, 125, 160, 180, 241, 299, 385, 393, 449, 536, 551, 623, 701, 792, 808, 862, 920, 988, 1012, 1070, 1094, 1113, 1134, 1167, 1202, 1221, 1275, 1317, 1326, 1338, 1399, 1407, 1430, 1436, 1470, 1471, 1510, 1518, 1523, 1799, 3017, 3045, 3091, 3098, 3103, 3111, 3156, 3188, 3780
Zero-point energy: 401 kJ/mol
Entropy at 298.15 K (vibrations below 60 cm^-1 counted as 60): 421.9 J/(mol K)
Rotational constants (GHz): 2.792, 0.691, 0.620

19
O=C(OCF)OCCCO
O 1.310 -0.431 -0.349
C 0.980 0.342 0.513
O 1.640 1.472 0.827
C 2.837 1.671 0.126
F 3.833 0.959 0.724
O -0.070 0.260 1.305
C -0.910 -0.907 1.140
C -2.079 -0.617 0.226
C -1.684 -0.334 -1.216
O -0.981 -1.408 -1.804
H 2.745 1.335 -0.901
H 3.062 2.728 0.218
H -1.248 -1.136 2.146
H -0.303 -1.728 0.766
H -2.647 0.227 0.623
H -2.729 -1.494 0.246
H -2.585 -0.185 -1.809
H -1.102 0.591 -1.276
H -0.068 -1.344 -1.505

**Cn1nccc1C(=O)N[C@]1(C(N)=O)Cc2ccoc2C1, C13H14N4O3**

Frequencies (harmonic, cm-1): 10, 38, 42, 62, 93, 113, 135, 164, 182, 185, 207, 231, 248, 293, 311, 317, 327, 344, 389, 411, 480, 493, 561, 582, 603, 612, 641, 643, 649, 665, 713, 727, 742, 744, 767, 785, 792, 811, 856, 863, 891, 896, 921, 947, 972, 1038, 1040, 1047, 1074, 1080, 1102, 1129, 1143, 1157, 1159, 1189, 1208, 1219, 1237, 1255, 1290, 1302, 1313, 1335, 1358, 1381, 1409, 1437, 1463, 1467, 1492, 1492, 1492, 1499, 1515, 1528, 1533, 1574, 1622, 1664, 1710, 1754, 3059, 3061, 3079, 3111, 3112, 3162, 3184, 3251, 3260, 3268, 3290, 3578, 3583, 3726
Zero-point energy: 705 kJ/mol
Entropy at 298.15 K (vibrations below 60 cm^-1 counted as 60): 561.4 J/(mol K)
Rotational constants (GHz): 0.684, 0.205, 0.169

34
Cn1nccc1C(=O)N[C@]1(C(N)=O)Cc2ccoc2C1
C 2.802 3.053 0.889
N 1.583 3.470 0.221
N 1.415 4.769 -0.053
C 0.227 4.855 -0.654
C -0.378 3.600 -0.769
C 0.527 2.722 -0.191
C 0.478 1.259 0.001
O 1.382 0.632 0.544
N -0.643 0.668 -0.467
C -0.884 -0.748 -0.379
C -2.256 -0.956 -1.041
N -2.707 -2.227 -1.054
O -2.884 -0.026 -1.520
C -0.939 -1.274 1.103
C -0.293 -2.617 0.984
C 0.025 -3.804 1.722
C 0.781 -4.554 0.876
O 0.965 -3.928 -0.329
C 0.297 -2.758 -0.220
C 0.189 -1.605 -1.144
H 3.341 2.336 0.278
H 3.387 3.954 1.033
H 2.570 2.588 1.842
H -0.137 5.814 -0.976
H -1.333 3.368 -1.207
H -1.371 1.196 -0.924
H -2.182 -2.971 -0.631
H -3.601 -2.408 -1.472
H -0.360 -0.608 1.740
H -1.967 -1.295 1.466
H -0.253 -4.077 2.725
H 1.239 -5.521 0.968
H -0.146 -1.857 -2.150
H 1.124 -1.049 -1.209

**FC(F)(F)[C@@H]1C=C[C@H](C2CCC2)C=C1, C11H13F3**

Frequencies (harmonic, cm-1): 18, 57, 70, 113, 136, 167, 190, 261, 296, 343, 381, 387, 462, 489, 526, 576, 592, 594, 614, 694, 748, 751, 789, 820, 890, 902, 912, 930, 940, 963, 979, 1003, 1005, 1007, 1012, 1069, 1113, 1126, 1153, 1159, 1190, 1202, 1204, 1224, 1231, 1259, 1266, 1271, 1294, 1297, 1304, 1355, 1361, 1375, 1376, 1417, 1449, 1482, 1490, 1517, 1691, 1738, 2979, 3023, 3046, 3046, 3057, 3071, 3114, 3117, 3134, 3158, 3159, 3187, 3188
Zero-point energy: 577 kJ/mol
Entropy at 298.15 K (vibrations below 60 cm^-1 counted as 60): 464.5 J/(mol K)
Rotational constants (GHz): 1.541, 0.351, 0.344

27
FC(F)(F)[C@@H]1C=C[C@H](C2CCC2)C=C1
F 0.644 0.931 4.264
C 0.156 1.488 3.147
F -1.005 0.886 2.878
F -0.116 2.768 3.434
C 1.147 1.380 2.001
C 0.613 2.076 0.783
C 0.415 1.457 -0.379
C 0.667 -0.000 -0.611
C -0.625 -0.713 -1.003
C -1.300 -0.335 -2.341
C -1.650 -1.827 -2.531
C -0.539 -2.170 -1.514
C 1.293 -0.660 0.578
C 1.498 -0.058 1.748
H 2.031 1.912 2.367
H 0.393 3.131 0.881
H 0.031 2.024 -1.219
H 1.348 -0.105 -1.466
H -1.340 -0.640 -0.182
H -0.552 -0.011 -3.068
H -2.113 0.387 -2.320
H -2.636 -2.055 -2.130
H -1.568 -2.245 -3.532
H -0.720 -2.974 -0.804
H 0.414 -2.343 -2.017
H 1.575 -1.700 0.466
H 1.941 -0.603 2.570

**CC(=O)C[C@H](C=O)c1cccs1, C9H10O2S**

Frequencies (harmonic, cm-1): 26, 39, 57, 86, 96, 149, 172, 202, 264, 295, 342, 396, 478, 528, 561, 598, 615, 638, 713, 731, 765, 832, 847, 864, 883, 890, 918, 968, 1004, 1061, 1072, 1100, 1128, 1184, 1198, 1222, 1230, 1291, 1326, 1379, 1394, 1400, 1416, 1457, 1474, 1481, 1485, 1578, 1772, 1778, 2956, 3043, 3047, 3055, 3103, 3115, 3166, 3209, 3227, 3257
Zero-point energy: 446 kJ/mol
Entropy at 298.15 K (vibrations below 60 cm^-1 counted as 60): 466.5 J/(mol K)
Rotational constants (GHz): 1.801, 0.450, 0.438

22
CC(=O)C[C@H](C=O)c1cccs1
C 1.174 -3.214 -1.300
C 1.174 -2.168 -0.223
O 1.630 -2.370 0.881
C 0.582 -0.819 -0.589
C 0.011 -0.111 0.630
C -1.178 -0.884 1.171
O -1.610 -1.886 0.658
C -0.390 1.311 0.378
C 0.050 2.437 1.017
C -0.563 3.626 0.534
C -1.465 3.378 -0.459
S -1.572 1.707 -0.813
H 1.539 -2.797 -2.239
H 0.144 -3.533 -1.463
H 1.779 -4.063 -1.000
H -0.181 -0.947 -1.356
H 1.384 -0.217 -1.025
H 0.761 -0.106 1.426
H -1.648 -0.454 2.071
H 0.792 2.410 1.801
H -0.344 4.616 0.904
H -2.068 4.084 -1.004